Computed bond lengths and angles of CP(C)[C@@]1(F)CO[C@@H](C(N)=O)[C@@](OCc2nnn[nH]2)([N+](=O)[O-])C1 (gas phase, atoms numbered as in the SMILES, hydrogens last)

bond,length (Å)
C1-P2,1.836
P2-C3,1.832
P2-C4,1.866
C4-F5,1.404
C4-C6,1.530
C6-O7,1.421
O7-C8,1.407
C8-C9,1.524
C9-N10,1.334
C9=O11,1.226
C8-C12,1.561
C12-O13,1.371
O13-C14,1.433
C14-C15,1.490
C15:N16,1.316
N16:N17,1.357
N17:N18,1.294
N18:N19,1.338
C12-N20,1.550
N20=O21,1.222
N20-O22,1.213
C12-C23,1.533
C23-C4,1.519
N19:C15,1.340

angle,value (degrees)
C1-P2-C3,99.4
C1-P2-C4,98.1
C3-P2-C4,99.3
P2-C4-F5,110.6
P2-C4-C6,110.6
P2-C4-C23,111.1
F5-C4-C6,107.0
F5-C4-C23,108.2
C6-C4-C23,109.2
C4-C6-O7,112.0
C6-O7-C8,113.2
O7-C8-C9,108.4
O7-C8-C12,110.6
C9-C8-C12,114.7